Bonds broken and formed, calculated (isolated molecules, 298.15 K, bond dissociation enthalpies in kJ/mol, machine-learned potential, ±1.9 kJ/mol)

O=CCC(=O)Cl + Br → O=C(Cl)Br + CC=O: ΔH 27.5 kJ/mol
  broken: C-C in O=CCC(=O)Cl 319.6, Br-H in Br 364.7
  formed: C-Br in O=C(Cl)Br 258.2, C-H in CC=O 398.6

O=CCC(=O)F + CCl → CC(=O)F + O=CCCl: ΔH -10.2 kJ/mol
  broken: C-C in O=CCC(=O)F 360.9, C-Cl in CCl 349.7
  formed: C-C in CC(=O)F 408.5, C-Cl in O=CCCl 312.3

O=CCC(=O)[N+](=O)[O-] + OO → O=C(O)CC(=O)[N+](=O)[O-] + O: ΔH -369.4 kJ/mol
  broken: C-H in O=CCC(=O)[N+](=O)[O-] 378.5, O-O in OO 209.5
  formed: C-O in O=C(O)CC(=O)[N+](=O)[O-] 461.0, H-O in O 496.4